# Conformers, calculated (isolated molecules, atoms numbered as in the SMILES, hydrogens last, ±0.4 kJ/mol)

## Oc1ccsn1

conformer: shape | relative energy (kJ/mol)
1: H7-O1-C2-C3 180° | 0.00
2: H7-O1-C2-C3 -1° | 17.66

## NN[C@H]1CC[C@]2(NN)CN[C@H]3SCN[C@]32C1

1: H17-N1-N2-C3 -87°; N1-N2-C3-C4 169°; C5-C6-N7-N8 -175°; C6-N7-N8-H26 -88°; N2 on C3 equatorial; N7 on C6 axial; C9 on C6 equatorial; N14 on C15 equatorial; C11 on C15 axial | 0.00
2: H17-N1-N2-C3 -93°; N1-N2-C3-C4 -69°; C5-C6-N7-N8 -176°; C6-N7-N8-H26 -88°; N2 on C3 equatorial; N7 on C6 axial; C9 on C6 equatorial; N14 on C15 equatorial; C11 on C15 axial | 2.13
3: H17-N1-N2-C3 -33°; N1-N2-C3-C4 -177°; C5-C6-N7-N8 -64°; C6-N7-N8-H26 147°; N2 on C3 axial; N7 on C6 equatorial; C9 on C6 axial; N14 on C15 axial; C11 on C15 equatorial | 3.05
4: H17-N1-N2-C3 -155°; N1-N2-C3-C4 71°; C5-C6-N7-N8 -67°; C6-N7-N8-H26 91°; N2 on C3 equatorial; N7 on C6 axial; C9 on C6 equatorial; N14 on C15 equatorial; C11 on C15 axial | 14.02
5: H17-N1-N2-C3 81°; N1-N2-C3-C4 42°; C5-C6-N7-N8 -57°; C6-N7-N8-H26 -35°; N2 on C3 axial; N7 on C6 equatorial; C9 on C6 axial; N14 on C15 axial; C11 on C15 equatorial; hydrogen bond N2-H···N14 2.20 Å | 15.51

## NN[C@H]1CC[C@]2(NN)CN[C@H]3SCN[C@@]32C1

1: H17-N1-N2-C3 85°; N1-N2-C3-C4 165°; C5-C6-N7-N8 -62°; C6-N7-N8-H26 91° | 0.00
2: H17-N1-N2-C3 -86°; N1-N2-C3-C4 59°; C5-C6-N7-N8 -67°; C6-N7-N8-H26 148° | 6.11
3: H17-N1-N2-C3 86°; N1-N2-C3-C4 164°; C5-C6-N7-N8 -62°; C6-N7-N8-H26 -89° | 6.56
4: H17-N1-N2-C3 86°; N1-N2-C3-C4 57°; C5-C6-N7-N8 -62°; C6-N7-N8-H26 89° | 12.05

## NN[C@H]1CC[C@@]2(NN)CN[C@H]3SCN[C@@]32C1

1: H17-N1-N2-C3 -29°; N1-N2-C3-C4 167°; C5-C6-N7-N8 -62°; C6-N7-N8-H26 -18°; N2 on C3 equatorial; N7 on C6 equatorial; C9 on C6 axial; N14 on C15 axial; C11 on C15 equatorial | 0.00
2: H17-N1-N2-C3 -156°; N1-N2-C3-C4 71°; C5-C6-N7-N8 63°; C6-N7-N8-H26 90°; N2 on C3 equatorial; N7 on C6 equatorial; C9 on C6 axial; N14 on C15 axial; C11 on C15 equatorial | 0.26
3: H17-N1-N2-C3 30°; N1-N2-C3-C4 73°; C5-C6-N7-N8 51°; C6-N7-N8-H26 -34°; N2 on C3 equatorial; N7 on C6 equatorial; C9 on C6 axial; N14 on C15 axial; C11 on C15 equatorial | 0.87
4: H17-N1-N2-C3 154°; N1-N2-C3-C4 169°; C5-C6-N7-N8 62°; C6-N7-N8-H26 -29°; N2 on C3 equatorial; N7 on C6 equatorial; C9 on C6 axial; N14 on C15 axial; C11 on C15 equatorial | 1.82
5: H17-N1-N2-C3 -87°; N1-N2-C3-C4 74°; C5-C6-N7-N8 60°; C6-N7-N8-H26 -146°; N2 on C3 equatorial; N7 on C6 equatorial; C9 on C6 axial; N14 on C15 axial; C11 on C15 equatorial | 3.72